**Isomers of C12H11NO (computed, isolated molecules, 298.15 K, ±1 kJ/mol)**

isomer: ΔH relative to the lowest isomer listed (kJ/mol)
N#C[C@H]1C[C@@H]1/C=C/Oc1ccccc1: 6.3
N#C[C@H]1C[C@@H]1/C=C\Oc1ccccc1: 4.4
N#C[C@H]1C[C@H]1/C=C/Oc1ccccc1: 3.5
N#C[C@H]1C[C@H]1/C=C\Oc1ccccc1: 0.0